# Computed reaction thermochemistry (gas phase, 298.15 K, ±0.7 kcal/mol)

reaction,type,heat of reaction (kcal/mol)
CS(=O)(=O)OCCc1ccc(F)cc1 + O[N+](=O)[O-] (nitric acid) ⇌ CS(=O)(=O)OCCc1ccc(F)cc1[N+](=O)[O-] + O (water),nitration of the aromatic ring with nitric acid,-27.5
C#CCCO[SiH3] + ClCl (chlorine) ⇌ C#CCC(Cl)O[SiH3] + Cl (hydrogen chloride),chlorination of a saturated carbon,-32.3